Computed deprotonation enthalpies (gas phase, 298.15 K, ±0.4 kcal/mol)

**CC#CC(C)O**

ion formed: atom, deprotonation enthalpy (kcal/mol)
CC#CC(C)[O-]: O, 372.8

**COCNC(=O)N[SiH3]**

COCNC(=O)[N-][SiH3]: N, 347.8

**CSCC(C)C=O**

CSC[C-](C)C=O: C, 353.8